Computed geometry (isolated molecules, Å, at the energy minimum)

**CC(C)[C@H]1CN=NN1, C5H11N3**

19
CC(C)[C@H]1CN=NN1 C5H11N3
H -0.301 -1.630 1.631
N 1.796 0.022 -2.318
H 1.229 0.773 0.362
N 2.208 -0.988 -1.721
C 1.395 -1.209 -0.503
C 0.657 0.109 -0.299
H 0.699 -2.024 -0.720
C -1.468 1.326 0.246
H -0.163 -0.008 2.313
H 2.041 -1.507 0.316
H 0.703 1.591 -1.837
C -0.762 -0.023 0.235
H -0.939 2.029 0.893
H -2.484 1.228 0.624
H -1.524 1.755 -0.755
N 0.702 0.595 -1.681
H -1.752 -0.713 2.031
H -1.295 -0.693 -0.445
C -0.742 -0.633 1.631

Rotational constants (GHz): 4.217, 1.477, 1.153

**CP(C)N1CCN=N1, C4H10N3P**

18
CP(C)N1CCN=N1 C4H10N3P
N 1.220 0.473 -0.333
N 2.280 -0.151 -0.519
H 2.663 -2.225 -0.376
H -2.414 2.333 -0.181
H 2.126 -1.646 -1.961
H -0.065 -2.305 -1.198
H -0.661 2.409 -0.478
H -0.623 -0.137 2.463
C -0.919 0.726 1.867
H -1.747 1.678 -1.681
C 1.974 -1.558 -0.884
C 0.517 -1.726 -0.488
H -1.784 1.183 2.348
H -0.100 1.443 1.835
N 0.094 -0.323 -0.493
C -1.561 1.813 -0.617
H 0.412 -2.168 0.508
P -1.411 0.181 0.186

Rotational constants (GHz): 3.432, 1.172, 1.132

**CSN1CCN=N1, C3H7N3S**

14
CSN1CCN=N1 C3H7N3S
N 0.097 -0.332 0.006
S 1.489 -0.481 -0.945
C 0.827 -0.018 -2.548
N -0.432 -1.545 0.488
H 1.021 0.648 1.643
C -1.057 0.048 1.935
H 0.067 -0.727 -2.862
N -1.070 -1.385 1.539
H 1.666 -0.054 -3.241
C 0.069 0.639 1.108
H -0.144 1.632 0.727
H 0.424 0.991 -2.523
H -0.926 0.124 3.009
H -2.030 0.459 1.665

Rotational constants (GHz): 5.707, 1.419, 1.310

**Cl[C@H]1CN=NN1, C2H4ClN3**

10
Cl[C@H]1CN=NN1 C2H4ClN3
Cl -0.407 0.478 -2.093
N -1.183 0.017 0.455
H -0.399 -1.478 -0.790
N 0.667 0.973 1.106
C 1.043 -0.109 0.174
C -0.258 -0.437 -0.532
H -2.112 0.283 0.170
H 1.379 -0.955 0.776
N -0.569 1.016 1.218
H 1.841 0.213 -0.485

Rotational constants (GHz): 6.228, 2.336, 2.083